# Conformers, calculated (isolated molecules, atoms numbered as in the SMILES, hydrogens last, ±0.1 kcal/mol)

## C[C@H](/N=C/c1ccccc1)O[C@@H]1C[C@H](S(C)(=O)=O)C[C@](C)(NO)C1

conformer,shape,energy above the lowest (kcal/mol)
1,C1-C2-N3-C4 124°; N3-C4-C5-C6 -175°; C1-C2-O11-C12 -177°; C2-O11-C12-C13 -97°; C13-C14-S15-C16 62°; O11 on C12 equatorial; S15 on C14 equatorial; C21 on C20 axial; N22 on C20 equatorial,0.00
2,C1-C2-N3-C4 -106°; N3-C4-C5-C6 -7°; C1-C2-O11-C12 -145°; C2-O11-C12-C13 -75°; C13-C14-S15-C16 61°; O11 on C12 equatorial; S15 on C14 equatorial; C21 on C20 axial; N22 on C20 equatorial,0.64
3,C1-C2-N3-C4 -111°; N3-C4-C5-C6 177°; C1-C2-O11-C12 -137°; C2-O11-C12-C13 -72°; C13-C14-S15-C16 177°; O11 on C12 equatorial; S15 on C14 equatorial; C21 on C20 axial; N22 on C20 equatorial,1.08
4,C1-C2-N3-C4 108°; N3-C4-C5-C6 1°; C1-C2-O11-C12 178°; C2-O11-C12-C13 -163°; C13-C14-S15-C16 -63°; O11 on C12 equatorial; S15 on C14 equatorial; C21 on C20 axial; N22 on C20 equatorial,1.38
5,C1-C2-N3-C4 -126°; N3-C4-C5-C6 -3°; C1-C2-O11-C12 -101°; C2-O11-C12-C13 -81°; C13-C14-S15-C16 174°; O11 on C12 equatorial; S15 on C14 equatorial; C21 on C20 axial; N22 on C20 equatorial,2.27

## C[C@H](/N=C/c1cccnc1)[C@]1(Cl)CCCSC1

conformer,shape,energy above the lowest (kcal/mol)
1,C1-C2-N3-C4 105°; N3-C4-C5-C6 0°; C1-C2-C11-Cl12 -66°; C2 on C11 equatorial; Cl12 on C11 axial,0.00
2,C1-C2-N3-C4 108°; N3-C4-C5-C6 3°; C1-C2-C11-Cl12 -65°; C2 on C11 equatorial; Cl12 on C11 axial,0.00
3,C1-C2-N3-C4 124°; N3-C4-C5-C6 -178°; C1-C2-C11-Cl12 -173°; C2 on C11 equatorial; Cl12 on C11 axial,1.89
4,C1-C2-N3-C4 -20°; N3-C4-C5-C6 -1°; C1-C2-C11-Cl12 65°; C2 on C11 equatorial; Cl12 on C11 axial,2.31
5,C1-C2-N3-C4 112°; N3-C4-C5-C6 0°; C1-C2-C11-Cl12 -67°,4.01